Conformers (computed, gas phase, atoms numbered as in the SMILES, hydrogens last, from a machine-learned potential, ±0.1 kcal/mol)

COc1ccc(C(C)=O)cc1S(=O)(=O)c1nncc(C#N)n1:

conformer: shape | relative energy (kcal/mol)
1: C1-O2-C3-C4 5°; C5-C6-C7-C8 179°; C10-C11-S12-O13 -122°; C11-S12-C15-N16 -36° | 0.00
2: C1-O2-C3-C4 4°; C5-C6-C7-C8 180°; C10-C11-S12-O13 12°; C11-S12-C15-N16 -28° | 0.00
3: C1-O2-C3-C4 7°; C5-C6-C7-C8 178°; C10-C11-S12-O13 -121°; C11-S12-C15-N16 146° | 0.31

COc1ccc(C(C)C)cc1Nc1cncs1:

1: C1-O2-C3-C4 0°; C5-C6-C7-C8 -117°; C10-C11-N12-C13 25°; C11-N12-C13-C14 -123° | 0.00
2: C1-O2-C3-C4 0°; C5-C6-C7-C8 -64°; C10-C11-N12-C13 27°; C11-N12-C13-C14 -122° | 0.45
3: C1-O2-C3-C4 -1°; C5-C6-C7-C8 -120°; C10-C11-N12-C13 -28°; C11-N12-C13-C14 -23° | 0.83
4: C1-O2-C3-C4 1°; C5-C6-C7-C8 61°; C10-C11-N12-C13 26°; C11-N12-C13-C14 26° | 1.24
5: C1-O2-C3-C4 2°; C5-C6-C7-C8 24°; C10-C11-N12-C13 0°; C11-N12-C13-C14 -132° | 1.24

COc1ccc(C(F)(F)F)c(S(C)(=O)=O)c1:

1: C1-O2-C3-C4 -179°; C5-C6-C7-F8 -134°; C6-C11-S12-C13 -82° | 0.00
2: C1-O2-C3-C4 0°; C5-C6-C7-F8 -16°; C6-C11-S12-C13 -82° | 0.53
3: C1-O2-C3-C4 179°; C5-C6-C7-F8 -143°; C6-C11-S12-C13 56° | 1.37
4: C1-O2-C3-C4 0°; C5-C6-C7-F8 -142°; C6-C11-S12-C13 57° | 2.08

COc1ccc(C(F)F)c(NC(=O)CS(=O)(=O)C/C(CO)=N/O)c1:

1: C1-O2-C3-C4 0°; C5-C6-C7-F8 4°; C6-C10-N11-C12 -142°; C10-N11-C12-O13 -8°; N11-C12-C14-S15 -87°; hydrogen bond O21-H···O17 1.98 Å | 0.00
2: C1-O2-C3-C4 179°; C5-C6-C7-F8 -1°; C6-C10-N11-C12 -159°; C10-N11-C12-O13 -4°; N11-C12-C14-S15 -54°; hydrogen bond N11-H···O17 2.12 Å; hydrogen bond O21-H···O17 2.01 Å | 0.60
3: C1-O2-C3-C4 0°; C5-C6-C7-F8 8°; C6-C10-N11-C12 -158°; C10-N11-C12-O13 -2°; N11-C12-C14-S15 -37°; hydrogen bond N11-H···O16 1.96 Å; hydrogen bond O21-H···O23 2.12 Å | 0.76
4: C1-O2-C3-C4 0°; C5-C6-C7-F8 4°; C6-C10-N11-C12 -138°; C10-N11-C12-O13 -10°; N11-C12-C14-S15 -87°; hydrogen bond O21-H···O23 2.11 Å | 2.24
5: C1-O2-C3-C4 178°; C5-C6-C7-F8 7°; C6-C10-N11-C12 -153°; C10-N11-C12-O13 -3°; N11-C12-C14-S15 -40°; hydrogen bond N11-H···O16 1.94 Å; hydrogen bond O21-H···O23 2.14 Å | 2.71